# Calculated conformers of CO/C(C[N+](=O)[O-])=N/Cc1ccc(N)cc1 (gas phase, atoms numbered as in the SMILES, hydrogens last, machine-learned potential, ±0.004 eV)

conformer: shape, relative energy (eV)
- 1: C1-O2-C3-C4 -177°; O2-C3-C4-N5 82°; C3-C4-N5-O6 34°; C3-N8-C9-C10 -78°; N8-C9-C10-C11 144°, 0.000
- 2: C1-O2-C3-C4 177°; O2-C3-C4-N5 -76°; C3-C4-N5-O6 140°; C3-N8-C9-C10 76°; N8-C9-C10-C11 -153°, 0.001
- 3: C1-O2-C3-C4 178°; O2-C3-C4-N5 -110°; C3-C4-N5-O6 -139°; C3-N8-C9-C10 -110°; N8-C9-C10-C11 -60°, 0.002
- 4: C1-O2-C3-C4 -177°; O2-C3-C4-N5 78°; C3-C4-N5-O6 -143°; C3-N8-C9-C10 -75°; N8-C9-C10-C11 -37°, 0.002
- 5: C1-O2-C3-C4 -177°; O2-C3-C4-N5 77°; C3-C4-N5-O6 -139°; C3-N8-C9-C10 -77°; N8-C9-C10-C11 -32°, 0.003